# Bonds broken and formed (computed, gas phase, 298.15 K, bond dissociation enthalpies in kJ/mol, machine-learned potential, ±2 kJ/mol)

CCc1cscc1C=O + O -> CC(O)c1cscc1C=O + [H][H]
Broken: C-H in CCc1cscc1C=O 367, O-H in O 496
Formed: C-O in CC(O)c1cscc1C=O 357, H-H in [H][H] 435
ΔH = 863 - 792 = 71 kJ/mol

CP(C)C(O)C(=O)CO + Cl -> CP(C)C(O)(Cl)C(=O)CO + [H][H]
Broken: C-H in CP(C)C(O)C(=O)CO 333, Cl-H in Cl 431
Formed: C-Cl in CP(C)C(O)(Cl)C(=O)CO 270, H-H in [H][H] 435
ΔH = 764 - 705 = 59 kJ/mol